Conformers of CNc1cccc(C(=O)O)c1 (calculated, gas phase, atoms numbered as in the SMILES, hydrogens last, ±0.4 kJ/mol):

conformer: shape | ΔE (kJ/mol)
- 1: C1-N2-C3-C4 -166°; C6-C7-C8-O9 180°; C7-C8-O10-H19 180° | 0.0
- 2: C1-N2-C3-C4 -18°; C6-C7-C8-O9 179°; C7-C8-O10-H19 180° | 0.7
- 3: C1-N2-C3-C4 -165°; C6-C7-C8-O9 0°; C7-C8-O10-H19 180° | 1.2
- 4: C1-N2-C3-C4 18°; C6-C7-C8-O9 1°; C7-C8-O10-H19 180° | 1.6
- 5: C1-N2-C3-C4 -167°; C6-C7-C8-O9 158°; C7-C8-O10-H19 -6° | 22.0